## Conformers, computed (isolated molecules, atoms numbered as in the SMILES, hydrogens last, from a machine-learned potential, ±0.1 kcal/mol)

### CCOCC[C@@H]1CN[C@H]2CCCCC[C@H]12

conformer  shape                                                                    energy above the lowest (kcal/mol)
1          C1-C2-O3-C4 -178°; C2-O3-C4-C5 180°; O3-C4-C5-C6 -60°; C4-C5-C6-C7 -62°  0.00
2          C1-C2-O3-C4 -178°; C2-O3-C4-C5 -178°; O3-C4-C5-C6 69°; C4-C5-C6-C7 -69°  0.53
3          C1-C2-O3-C4 -77°; C2-O3-C4-C5 179°; O3-C4-C5-C6 -61°; C4-C5-C6-C7 -61°   0.88
4          C1-C2-O3-C4 -180°; C2-O3-C4-C5 76°; O3-C4-C5-C6 61°; C4-C5-C6-C7 -72°    0.89
5          C1-C2-O3-C4 177°; C2-O3-C4-C5 77°; O3-C4-C5-C6 177°; C4-C5-C6-C7 -65°    0.91

### CCOCC[C@@H]1NCS[C@]1(NC(C)=O)S(C)(=O)=O

conformer  shape                                                                                                                                                          energy above the lowest (kcal/mol)
1          C1-C2-O3-C4 78°; C2-O3-C4-C5 173°; O3-C4-C5-C6 -70°; C4-C5-C6-N7 -149°; S9-C10-N11-C12 -51°; hydrogen bond N7-H···O18 2.22 Å; hydrogen bond N11-H···O3 1.83 Å  0.00
2          C1-C2-O3-C4 -80°; C2-O3-C4-C5 143°; O3-C4-C5-C6 -70°; C4-C5-C6-N7 -73°; S9-C10-N11-C12 61°                                                                     1.24
3          C1-C2-O3-C4 -77°; C2-O3-C4-C5 -180°; O3-C4-C5-C6 178°; C4-C5-C6-N7 -77°; S9-C10-N11-C12 104°; hydrogen bond N7-H···O17 2.20 Å                                  1.33
4          C1-C2-O3-C4 -74°; C2-O3-C4-C5 -173°; O3-C4-C5-C6 58°; C4-C5-C6-N7 -86°; S9-C10-N11-C12 115°; hydrogen bond N7-H···O3 2.15 Å; hydrogen bond N11-H···O17 2.26 Å  1.60
5          C1-C2-O3-C4 -179°; C2-O3-C4-C5 -180°; O3-C4-C5-C6 -177°; C4-C5-C6-N7 -65°; S9-C10-N11-C12 56°                                                                  2.46

### CCOCC[C@@H]1S[C@H]1/C(C#Cn1cccn1)=C\B(O)O

conformer  shape                                                                                       energy above the lowest (kcal/mol)
1          C1-C2-O3-C4 -177°; C2-O3-C4-C5 -169°; O3-C4-C5-C6 62°; C4-C5-C6-S7 162°; S7-C8-C9-C10 90°   0.00
2          C1-C2-O3-C4 71°; C2-O3-C4-C5 169°; O3-C4-C5-C6 -63°; C4-C5-C6-S7 164°; S7-C8-C9-C10 55°     1.39
3          C1-C2-O3-C4 178°; C2-O3-C4-C5 -177°; O3-C4-C5-C6 67°; C4-C5-C6-S7 35°; S7-C8-C9-C10 67°     1.56
4          C1-C2-O3-C4 176°; C2-O3-C4-C5 -175°; O3-C4-C5-C6 67°; C4-C5-C6-S7 27°; S7-C8-C9-C10 54°     3.42
5          C1-C2-O3-C4 -172°; C2-O3-C4-C5 -75°; O3-C4-C5-C6 -176°; C4-C5-C6-S7 -76°; S7-C8-C9-C10 55°  4.16

### CCOCCCC#Cc1nnsn1

conformer  shape                                                                      energy above the lowest (kcal/mol)
1          C1-C2-O3-C4 180°; C2-O3-C4-C5 -176°; O3-C4-C5-C6 60°; C4-C5-C6-C7 62°      0.00
2          C1-C2-O3-C4 -179°; C2-O3-C4-C5 177°; O3-C4-C5-C6 -59°; C4-C5-C6-C7 -62°    0.03
3          C1-C2-O3-C4 -180°; C2-O3-C4-C5 -180°; O3-C4-C5-C6 -60°; C4-C5-C6-C7 -179°  0.59
4          C1-C2-O3-C4 -79°; C2-O3-C4-C5 171°; O3-C4-C5-C6 -59°; C4-C5-C6-C7 -58°     1.06
5          C1-C2-O3-C4 -69°; C2-O3-C4-C5 -166°; O3-C4-C5-C6 61°; C4-C5-C6-C7 62°      1.10

### CCOCCCc1n[nH]c(Cl)c1OCOc1nnco1

conformer  shape                                                                                      energy above the lowest (kcal/mol)
1          C1-C2-O3-C4 176°; C2-O3-C4-C5 -78°; O3-C4-C5-C6 -55°; C4-C5-C6-C7 79°; C5-C6-C7-N8 45°     0.00
2          C1-C2-O3-C4 -166°; C2-O3-C4-C5 -67°; O3-C4-C5-C6 -64°; C4-C5-C6-C7 -79°; C5-C6-C7-N8 -33°  2.06
3          C1-C2-O3-C4 178°; C2-O3-C4-C5 -179°; O3-C4-C5-C6 175°; C4-C5-C6-C7 67°; C5-C6-C7-N8 97°    2.19
4          C1-C2-O3-C4 171°; C2-O3-C4-C5 69°; O3-C4-C5-C6 55°; C4-C5-C6-C7 58°; C5-C6-C7-N8 -125°     3.95